# Calculated geometry and vibrations (isolated molecules, Å, at the energy minimum)

## c1ncc2nc(CCC[C@]34CCC[C@@H]3OCC4)ncc2n1, C16H20N4O

41
c1ncc2nc(CCC[C@]34CCC[C@@H]3OCC4)ncc2n1 C16H20N4O
C -0.08 3.10 -4.70
N -0.24 4.07 -3.76
C 0.23 3.82 -2.57
C 0.88 2.60 -2.26
N 1.35 2.34 -1.02
C 1.93 1.17 -0.84
C 2.44 0.81 0.52
C 1.76 -0.44 1.07
C 0.25 -0.23 1.24
C -0.51 -1.52 1.55
C -0.69 -2.35 0.28
C -1.86 -1.59 -0.46
C -2.56 -0.68 0.60
C -1.97 -1.25 1.87
O -1.96 -0.53 3.08
C -0.94 -1.17 3.87
C -0.11 -2.08 2.91
N 2.09 0.21 -1.81
C 1.63 0.46 -3.00
C 0.98 1.68 -3.31
N 0.50 1.93 -4.55
H -0.47 3.33 -5.68
H 0.12 4.57 -1.79
H 2.29 1.67 1.18
H 3.52 0.63 0.44
H 1.95 -1.27 0.38
H 2.22 -0.69 2.02
H 0.07 0.51 2.03
H -0.14 0.20 0.32
H 0.20 -2.41 -0.34
H -1.00 -3.37 0.52
H -2.56 -2.31 -0.89
H -1.47 -1.00 -1.28
H -3.64 -0.76 0.55
H -2.29 0.36 0.47
H -2.45 -2.22 2.04
H -1.41 -1.75 4.66
H -0.33 -0.39 4.32
H 0.95 -2.04 3.14
H -0.43 -3.12 3.00
H 1.76 -0.29 -3.78

Harmonic vibrations (cm^-1): 8, 16, 21, 68, 97, 123, 138, 168, 183, 201, 231, 262, 287, 302, 330, 354, 391, 421, 438, 482, 488, 502, 532, 541, 586, 598, 647, 651, 697, 723, 728, 758, 789, 806, 808, 830, 837, 868, 886, 894, 920, 935, 941, 959, 966, 980, 984, 992, 1008, 1009, 1025, 1055, 1067, 1078, 1101, 1104, 1138, 1165, 1180, 1188, 1199, 1205, 1212, 1238, 1245, 1252, 1258, 1274, 1282, 1296, 1305, 1321, 1333, 1342, 1344, 1360, 1367, 1372, 1377, 1379, 1385, 1409, 1434, 1436, 1460, 1480, 1486, 1490, 1494, 1503, 1508, 1510, 1525, 1530, 1603, 1612, 1650, 2924, 3035, 3044, 3048, 3050, 3054, 3062, 3063, 3073, 3079, 3091, 3096, 3099, 3111, 3117, 3124, 3129, 3171, 3178, 3201
Zero-point energy: 218.3 kcal/mol
Entropy at 298.15 K (vibrations below 60 cm^-1 counted as 60): 553.7 J/(mol K)
Rotational constants (GHz): 0.626, 0.170, 0.160

## c1ncc2nc3c(cc2n1)OCC3, C9H7N3O

20
c1ncc2nc3c(cc2n1)OCC3 C9H7N3O
C 1.81 -3.20 0.15
N 2.25 -2.78 -1.06
C 1.78 -1.62 -1.47
C 0.88 -0.86 -0.71
N 0.42 0.34 -1.21
C -0.41 0.97 -0.43
C -0.85 0.52 0.84
C -0.42 -0.67 1.35
C 0.48 -1.39 0.53
N 0.97 -2.59 0.96
O -1.71 1.38 1.42
C -1.66 2.62 0.67
C -1.11 2.27 -0.72
H 2.20 -4.15 0.49
H 2.11 -1.25 -2.43
H -0.73 -1.06 2.31
H -2.67 3.03 0.66
H -1.00 3.30 1.20
H -1.91 2.11 -1.44
H -0.44 3.03 -1.11

Harmonic vibrations (cm^-1): 96, 126, 157, 256, 285, 328, 416, 424, 438, 486, 585, 596, 640, 669, 714, 746, 772, 810, 847, 858, 899, 933, 952, 968, 1011, 1022, 1076, 1107, 1144, 1188, 1210, 1224, 1245, 1272, 1302, 1346, 1370, 1390, 1400, 1457, 1483, 1495, 1504, 1532, 1610, 1633, 1674, 3065, 3068, 3134, 3154, 3174, 3193, 3226
Zero-point energy: 95.4 kcal/mol
Entropy at 298.15 K (vibrations below 60 cm^-1 counted as 60): 389.4 J/(mol K)
Rotational constants (GHz): 2.486, 0.563, 0.463

## c1ncc2ncc(/N=N/[C@H]3CCN[C@@H]4CCSC[C@@H]43)nc2n1, C14H17N7S

39
c1ncc2ncc(/N=N/[C@H]3CCN[C@@H]4CCSC[C@@H]43)nc2n1 C14H17N7S
C 5.19 -3.61 2.06
N 6.05 -2.68 2.55
C 5.57 -1.46 2.66
C 4.25 -1.14 2.28
N 3.78 0.13 2.40
C 2.55 0.32 2.02
C 1.75 -0.76 1.53
N 0.38 -0.54 1.16
N 0.23 0.54 0.56
C -1.17 0.76 0.15
C -1.48 2.25 0.31
C -1.20 2.99 -0.98
N -2.01 2.52 -2.10
C -2.31 1.09 -2.11
C -3.74 0.77 -1.66
C -4.08 -0.70 -1.85
S -3.03 -1.78 -0.84
C -1.43 -1.19 -1.46
C -1.25 0.32 -1.32
N 2.16 -1.99 1.43
C 3.45 -2.19 1.80
N 3.94 -3.45 1.69
H 5.60 -4.61 1.98
H 6.21 -0.68 3.04
H 2.13 1.31 2.09
H -1.82 0.14 0.76
H -2.53 2.38 0.59
H -0.88 2.66 1.13
H -0.14 2.88 -1.23
H -1.37 4.06 -0.87
H -2.88 3.04 -2.13
H -2.23 0.74 -3.15
H -4.42 1.37 -2.26
H -3.88 1.04 -0.61
H -3.98 -0.99 -2.90
H -5.10 -0.92 -1.55
H -1.32 -1.49 -2.50
H -0.68 -1.73 -0.88
H -0.28 0.57 -1.79

Harmonic vibrations (cm^-1): 18, 29, 35, 67, 94, 120, 134, 151, 180, 207, 234, 272, 300, 309, 326, 330, 345, 404, 419, 433, 445, 477, 495, 515, 564, 576, 582, 595, 629, 643, 654, 684, 714, 727, 737, 774, 802, 819, 840, 845, 876, 903, 930, 939, 949, 960, 971, 997, 1011, 1016, 1023, 1030, 1049, 1067, 1103, 1109, 1112, 1135, 1176, 1182, 1187, 1213, 1216, 1232, 1245, 1272, 1277, 1291, 1308, 1310, 1314, 1343, 1348, 1362, 1371, 1376, 1381, 1391, 1396, 1405, 1412, 1414, 1465, 1473, 1479, 1482, 1488, 1490, 1505, 1514, 1573, 1596, 1617, 1633, 2982, 3013, 3015, 3036, 3038, 3043, 3047, 3067, 3080, 3092, 3101, 3106, 3110, 3176, 3198, 3202, 3542
Zero-point energy: 197.7 kcal/mol
Entropy at 298.15 K (vibrations below 60 cm^-1 counted as 60): 567.3 J/(mol K)
Rotational constants (GHz): 0.637, 0.116, 0.103